# Enthalpies of isomers of C14H16O3S (computed, isolated molecules, 298.15 K, from a machine-learned potential, ±1.2 kJ/mol)

| isomer | ΔH relative to the lowest isomer listed (kJ/mol) |
| --- | --- |
| C=C[C@@H](S/C=C\c1ccc(OC)cc1)C(=O)OC | 5.6 |
| C=C[C@@H](S/C=C/c1ccc(OC)cc1)C(=O)OC | 0.0 |